Calculated isomers (isolated molecules, 298.15 K):

C11H13NO2 (±0.6 kcal/mol)

isomer               enthalpy above the lowest of these (kcal/mol)
N#Cc1ccc(COCCCO)cc1  0.0
COc1ccc(COCCC#N)cc1  8.1

C8H7N5O4 (±0.3 kcal/mol)

isomer                            enthalpy above the lowest of these (kcal/mol)
CO/N=C/c1c(C(=O)c2nnc[nH]2)noc1O  0.0
CO/N=C\c1c(C(=O)c2nnc[nH]2)noc1O  0.8

C10H10N2O2 (±0.2 kcal/mol)

isomer                              enthalpy above the lowest of these (kcal/mol)
C[C@@H]1C(=O)NC(=O)[C@H]1c1ccncc1   0.0
C[C@@H]1C(=O)NC(=O)[C@@H]1c1ccncc1  1.2

C10H10BClN4O3 (±0.3 kcal/mol)

isomer                                 enthalpy above the lowest of these (kcal/mol)
CN(C)/C=C(/C#CCl)n1nc(O)c(C#N)c1B(O)O  0.0
CN(C)/C=C(\C#CCl)n1nc(O)c(C#N)c1B(O)O  0.3

C5H10F3NO3 (±0.2 kcal/mol)

isomer                          enthalpy above the lowest of these (kcal/mol)
NC[C@@H](O)[C@@H](O)COC(F)(F)F  0.0
NC[C@@H](O)[C@H](O)COC(F)(F)F   0.4

C9H14 (±0.19 kcal/mol)

isomer                    enthalpy above the lowest of these (kcal/mol)
C=C[C@@H]1C[C@@H]1C1CCC1  0.0
C=C[C@@H]1C[C@H]1C1CCC1   0.1

C8H7ClO2S (±0.5 kcal/mol)

isomer                        enthalpy above the lowest of these (kcal/mol)
O=C(OCCl)c1cccc(S)c1          0.0
COC(=O)c1ccc(S)cc1Cl          2.5
O=C(Cl)/C=C/[C@@H](O)c1cccs1  20.2

C3H6O3 (±0.16 kcal/mol)

isomer              enthalpy above the lowest of these (kcal/mol)
OC[C@@H]1O[C@@H]1O  0.0
OC[C@@H]1O[C@H]1O   2.1